Bond lengths and angles (computed, gas phase, atoms numbered as in the SMILES, hydrogens last)

**ON[C@H]1CCN[C@@H](O)C1**

bond: length (Å)
- O1-N2: 1.440
- N2-C3: 1.459
- C3-C4: 1.518
- C4-C5: 1.518
- C5-N6: 1.463
- N6-C7: 1.451
- C7-O8: 1.406
- C7-C9: 1.520
- C9-C3: 1.521

angle: value (degrees)
- O1-N2-C3: 107.4
- N2-C3-C4: 110.9
- N2-C3-C9: 108.1
- C4-C3-C9: 109.8
- C3-C4-C5: 109.7
- C4-C5-N6: 109.7
- C5-N6-C7: 112.8
- N6-C7-O8: 109.0
- N6-C7-C9: 109.3
- O8-C7-C9: 112.1
- C7-C9-C3: 111.1

**C=C(C)[C@H]1CCC=C1C=O**

bond: length (Å)
- C1=C2: 1.334
- C2-C3: 1.499
- C2-C4: 1.514
- C4-C5: 1.551
- C5-C6: 1.540
- C6-C7: 1.501
- C7=C8: 1.341
- C8-C9: 1.463
- C9=O10: 1.213
- C8-C4: 1.505

angle: value (degrees)
- C1-C2-C3: 122.1
- C1-C2-C4: 123.3
- C3-C2-C4: 114.6
- C2-C4-C5: 111.6
- C2-C4-C8: 113.5
- C5-C4-C8: 101.7
- C4-C5-C6: 105.1
- C5-C6-C7: 102.6
- C6-C7-C8: 111.4
- C7-C8-C9: 124.0
- C7-C8-C4: 112.0
- C9-C8-C4: 123.9
- C8-C9-O10: 123.9

**O=C(N[C@H]1CCN1)[C@H]1CCCCc2occc2C1**

bond: length (Å)
- O1=C2: 1.222
- C2-N3: 1.357
- N3-C4: 1.452
- C4-C5: 1.538
- C5-C6: 1.543
- C6-N7: 1.478
- C2-C8: 1.521
- C8-C9: 1.533
- C9-C10: 1.527
- C10-C11: 1.532
- C11-C12: 1.527
- C12-C13: 1.491
- C13:O14: 1.367
- O14:C15: 1.357
- C15:C16: 1.353
- C16:C17: 1.441
- C17-C18: 1.502
- N7-C4: 1.467
- C18-C8: 1.544
- C17:C13: 1.365

angle: value (degrees)
- O1-C2-N3: 121.5
- O1-C2-C8: 121.9
- N3-C2-C8: 116.6
- C2-N3-C4: 120.7
- N3-C4-C5: 110.2
- N3-C4-N7: 115.5
- C5-C4-N7: 88.4
- C4-C5-C6: 85.8
- C5-C6-N7: 87.9
- C6-N7-C4: 90.9
- C2-C8-C9: 107.7
- C2-C8-C18: 113.5
- C9-C8-C18: 115.0
- C8-C9-C10: 116.2

**O=C(N[C@H]1CCN1)[C@@H]1CCCCc2occc2C1**

bond: length (Å)
- O1=C2: 1.220
- C2-N3: 1.366
- N3-C4: 1.430
- C4-C5: 1.537
- C5-C6: 1.539
- C6-N7: 1.484
- C2-C8: 1.519
- C8-C9: 1.540
- C9-C10: 1.541
- C10-C11: 1.531
- C11-C12: 1.533
- C12-C13: 1.486
- C13:O14: 1.366
- O14:C15: 1.360
- C15:C16: 1.355
- C16:C17: 1.435
- C17-C18: 1.490
- N7-C4: 1.477
- C18-C8: 1.534
- C17:C13: 1.358

angle: value (degrees)
- O1-C2-N3: 122.6
- O1-C2-C8: 122.6
- N3-C2-C8: 114.8
- C2-N3-C4: 122.8
- N3-C4-C5: 118.9
- N3-C4-N7: 115.0
- C5-C4-N7: 88.6
- C4-C5-C6: 85.7
- C5-C6-N7: 88.3
- C6-N7-C4: 89.9
- C2-C8-C9: 109.2
- C2-C8-C18: 109.7
- C9-C8-C18: 113.6
- C8-C9-C10: 116.1